Deprotonation enthalpies (calculated, gas phase, 298.15 K, machine-learned potential, ±0.4 kcal/mol)

Nc1nc(Br)no1:

{"ion_formed": "[NH-]c1nc(Br)no1", "atom": "N", "deprotonation_enthalpy_kcal_per_mol": 338.3}

CSSCC(C)=O:

{"ion_formed": "CSS[CH-]C(C)=O", "atom": "C", "deprotonation_enthalpy_kcal_per_mol": 347.0}
{"ion_formed": "[CH2-]C(=O)CSSC", "atom": "C", "deprotonation_enthalpy_kcal_per_mol": 357.2}

FCc1ccn[nH]1:

{"ion_formed": "FCc1ccn[n-]1", "atom": "N", "deprotonation_enthalpy_kcal_per_mol": 346.4}

Sc1ccncn1:

{"ion_formed": "[S-]c1ccncn1", "atom": "S", "deprotonation_enthalpy_kcal_per_mol": 331.4}

COC(=O)C1(O)CCC1:

{"ion_formed": "COC(=O)C1([O-])CCC1", "atom": "O", "deprotonation_enthalpy_kcal_per_mol": 365.8}

SC#CCS:

{"ion_formed": "[S-]C#CCS", "atom": "S", "deprotonation_enthalpy_kcal_per_mol": 328.3}
{"ion_formed": "[S-]CC#CS", "atom": "S", "deprotonation_enthalpy_kcal_per_mol": 346.7}